# Conformers (calculated, gas phase, atoms numbered as in the SMILES, hydrogens last, machine-learned potential, ±0.4 kJ/mol)

## CC(=O)N[C@H]1[C@H]2CCCN[C@@]23CCC[C@@H]3[C@]1(O)[C@H](C)O

conformer	shape	ΔE (kJ/mol)
1	C1-C2-N4-C5 -171°; C2-N4-C5-C6 165°; C15-C16-O17-H41 138°; C15-C16-C18-C19 -167°; C16-C18-O20-H46 43°; C5 on C6 equatorial; C12 on C11 axial; C15 on C11 equatorial; hydrogen bond O17-H···O3 1.89 Å; hydrogen bond O20-H···O17 2.10 Å	0.00
2	C1-C2-N4-C5 170°; C2-N4-C5-C6 80°; C15-C16-O17-H41 -87°; C15-C16-C18-C19 -171°; C16-C18-O20-H46 -66°; C5 on C6 equatorial; C12 on C11 axial; C15 on C11 equatorial; hydrogen bond O17-H···O20 2.14 Å	7.93
3	C1-C2-N4-C5 -171°; C2-N4-C5-C6 165°; C15-C16-O17-H41 137°; C15-C16-C18-C19 -168°; C16-C18-O20-H46 44°; hydrogen bond O17-H···O3 1.89 Å; hydrogen bond O20-H···O17 2.12 Å	8.20
4	C1-C2-N4-C5 169°; C2-N4-C5-C6 81°; C15-C16-O17-H41 -79°; C15-C16-C18-C19 -170°; C16-C18-O20-H46 168°; C5 on C6 equatorial; C12 on C11 axial; C15 on C11 equatorial; hydrogen bond O17-H···O20 2.12 Å	12.09
5	C1-C2-N4-C5 168°; C2-N4-C5-C6 83°; C15-C16-O17-H41 -79°; C15-C16-C18-C19 -171°; C16-C18-O20-H46 165°; hydrogen bond O17-H···O20 2.15 Å	21.28

## CC(=O)N[C@H]1[C@H]2CCCN[C@@]23CCC[C@@H]3[C@@]1(O)[C@@H](C)O

conformer	shape	ΔE (kJ/mol)
1	C1-C2-N4-C5 -169°; C2-N4-C5-C6 151°; C15-C16-O17-H41 167°; C15-C16-C18-C19 45°; C16-C18-O20-H46 -73°; hydrogen bond O17-H···O20 2.21 Å; hydrogen bond O20-H···O3 1.88 Å	0.00
2	C1-C2-N4-C5 -169°; C2-N4-C5-C6 151°; C15-C16-O17-H41 167°; C15-C16-C18-C19 44°; C16-C18-O20-H46 -73°; C5 on C6 equatorial; C12 on C11 axial; C15 on C11 equatorial; hydrogen bond O17-H···O20 2.19 Å; hydrogen bond O20-H···O3 1.87 Å	3.97
3	C1-C2-N4-C5 -176°; C2-N4-C5-C6 -27°; C15-C16-O17-H41 -25°; C15-C16-C18-C19 35°; C16-C18-O20-H46 60°; hydrogen bond O17-H···N10 2.10 Å	9.03
4	C1-C2-N4-C5 -173°; C2-N4-C5-C6 137°; C15-C16-O17-H41 -173°; C15-C16-C18-C19 178°; C16-C18-O20-H46 -49°; C5 on C6 equatorial; C12 on C11 axial; C15 on C11 equatorial	10.22
5	C1-C2-N4-C5 -175°; C2-N4-C5-C6 148°; C15-C16-O17-H41 174°; C15-C16-C18-C19 -174°; C16-C18-O20-H46 -171°; C5 on C6 equatorial; C12 on C11 axial; C15 on C11 equatorial	19.84

## CC(=O)N[C@H]1[C@@H]2CCCN[C@]23CCC[C@@H]3[C@]1(O)[C@@H](C)O

conformer	shape	ΔE (kJ/mol)
1	C1-C2-N4-C5 177°; C2-N4-C5-C6 148°; C15-C16-O17-H41 -36°; C15-C16-C18-C19 153°; C16-C18-O20-H46 -74°; C5 on C6 equatorial; C12 on C11 axial; C15 on C11 equatorial; hydrogen bond O20-H···O3 1.92 Å	0.00
2	C1-C2-N4-C5 177°; C2-N4-C5-C6 -46°; C15-C16-O17-H41 98°; C15-C16-C18-C19 62°; C16-C18-O20-H46 -55°; C5 on C6 equatorial; C12 on C11 axial; C15 on C11 equatorial; hydrogen bond O17-H···O3 1.84 Å	2.33
3	C1-C2-N4-C5 -172°; C2-N4-C5-C6 149°; C15-C16-O17-H41 -166°; C15-C16-C18-C19 57°; C16-C18-O20-H46 83°; hydrogen bond O17-H···O20 2.16 Å; hydrogen bond O20-H···O3 1.86 Å	4.25
4	C1-C2-N4-C5 -175°; C2-N4-C5-C6 148°; C15-C16-O17-H41 -166°; C15-C16-C18-C19 58°; C16-C18-O20-H46 82°; hydrogen bond O17-H···O20 2.17 Å; hydrogen bond O20-H···O3 1.87 Å	5.73
5	C1-C2-N4-C5 174°; C2-N4-C5-C6 -50°; C15-C16-O17-H41 79°; C15-C16-C18-C19 176°; C16-C18-O20-H46 -178°; C5 on C6 equatorial; C12 on C11 axial; C15 on C11 equatorial; hydrogen bond O17-H···O3 1.85 Å	14.51

## CC(=O)N[C@H]1[C@@H]2CCCN[C@]23CCC[C@@H]3[C@@]1(O)[C@@H](C)O

conformer	shape	ΔE (kJ/mol)
1	C1-C2-N4-C5 174°; C2-N4-C5-C6 172°; C15-C16-O17-H41 -145°; C15-C16-C18-C19 66°; C16-C18-O20-H46 51°; C5 on C6 equatorial; C12 on C11 axial; C15 on C11 equatorial; hydrogen bond O17-H···O3 1.85 Å	0.00
2	C1-C2-N4-C5 176°; C2-N4-C5-C6 168°; C15-C16-O17-H41 -159°; C15-C16-C18-C19 -60°; C16-C18-O20-H46 -83°; hydrogen bond O17-H···O3 1.99 Å	16.56
3	C1-C2-N4-C5 -174°; C2-N4-C5-C6 166°; C15-C16-O17-H41 147°; C15-C16-C18-C19 72°; C16-C18-O20-H46 -58°; C5 on C6 equatorial; C12 on C11 axial; C15 on C11 equatorial; hydrogen bond O17-H···O20 1.97 Å; hydrogen bond O20-H···O3 1.81 Å	16.68
4	C1-C2-N4-C5 173°; C2-N4-C5-C6 -39°; C15-C16-O17-H41 159°; C15-C16-C18-C19 -66°; C16-C18-O20-H46 75°; C5 on C6 equatorial; C12 on C11 axial; C15 on C11 equatorial; hydrogen bond O20-H···O3 1.78 Å	19.83
5	C1-C2-N4-C5 179°; C2-N4-C5-C6 168°; C15-C16-O17-H41 -159°; C15-C16-C18-C19 -60°; C16-C18-O20-H46 -162°; hydrogen bond O17-H···O3 1.99 Å	19.94

## N#Cc1ccc(-c2cc(-c3cccs3)no2)cc1

conformer	shape	ΔE (kJ/mol)
1	C5-C6-C7-C8 180°; C8-C9-C10-C11 1°	0.00
2	C5-C6-C7-C8 0°; C8-C9-C10-C11 -179°	1.43

## CCO[C@]12CCCC[C@H]1N(C#N)CS2

conformer	shape	ΔE (kJ/mol)
1	C1-C2-O3-C4 -167°; C2-O3-C4-C5 -60°; O3 on C4 equatorial; S14 on C4 axial; N10 on C9 equatorial	0.00
2	C1-C2-O3-C4 -170°; C2-O3-C4-C5 -60°; O3 on C4 axial; S14 on C4 equatorial; N10 on C9 axial	7.33
3	C1-C2-O3-C4 168°; C2-O3-C4-C5 -177°; O3 on C4 equatorial; S14 on C4 axial; N10 on C9 equatorial	7.42
4	C1-C2-O3-C4 163°; C2-O3-C4-C5 175°; O3 on C4 axial; S14 on C4 equatorial; N10 on C9 axial	8.26